Enthalpies of homolysis (computed, isolated molecules, 298.15 K, ±0.02 eV)

N#CC1CCC(N)C1

bond	radicals formed	enthalpy of homolysis (eV)
C-C	[C]#N + NC1C[CH]CC1	5.152
C-N	N#CC1C[CH]CC1 + [NH2]	3.671
C-H	N#C[C]1CCC(N)C1 + [H]	3.838
C-H	N#CC1[CH]CC(N)C1 + [H]	4.294
C-H	N#CC1C[CH]C(N)C1 + [H]	4.258
C-H	N#CC1CC[C](N)C1 + [H]	3.946
N-H	N#CC1CCC([NH])C1 + [H]	4.411
C-H	N#CC1[CH]C(N)CC1 + [H]	4.318

Clc1ccccc1Cc1ccccc1

bond	radicals formed	enthalpy of homolysis (eV)
C-Cl	[Cl] + [c]1ccccc1Cc1ccccc1	4.232
C-C	Clc1[c]cccc1 + [CH2]c1ccccc1	4.033
C-C	[CH2]c1ccccc1Cl + [c]1ccccc1	3.946
C-H	Clc1[c]cccc1Cc1ccccc1 + [H]	4.950
C-H	Clc1c[c]ccc1Cc1ccccc1 + [H]	4.906
C-H	Clc1cc[c]cc1Cc1ccccc1 + [H]	4.904
C-H	Clc1ccc[c]c1Cc1ccccc1 + [H]	4.894
C-H	Clc1ccccc1[CH]c1ccccc1 + [H]	3.639
C-H	Clc1ccccc1Cc1[c]cccc1 + [H]	4.893
C-H	Clc1ccccc1Cc1c[c]ccc1 + [H]	4.883
C-H	Clc1ccccc1Cc1cc[c]cc1 + [H]	4.898